**Conformers (calculated, gas phase, atoms numbered as in the SMILES, hydrogens last, from a machine-learned potential, ±0.4 kJ/mol)**

**C#C[C@H]1Cc2nnoc2[C@H]([C@H](Cl)C(=O)O)N[C@@H](C(C)=O)C1**

conformer	shape	ΔE (kJ/mol)
1	C9-C10-C11-Cl12 -65°; C10-C11-C13-O14 -94°; C11-C13-O15-H28 -174°; N16-C17-C18-C19 -179°	0.0
2	C9-C10-C11-Cl12 -67°; C10-C11-C13-O14 56°; C11-C13-O15-H28 179°; N16-C17-C18-C19 -93°; hydrogen bond N16-H···O14 2.18 Å	0.6
3	C9-C10-C11-Cl12 -177°; C10-C11-C13-O14 -139°; C11-C13-O15-H28 179°; N16-C17-C18-C19 -155°; hydrogen bond N16-H···O20 2.18 Å	1.8
4	C9-C10-C11-Cl12 -61°; C10-C11-C13-O14 -56°; C11-C13-O15-H28 -1°; N16-C17-C18-C19 -69°	4.2
5	C9-C10-C11-Cl12 177°; C10-C11-C13-O14 21°; C11-C13-O15-H28 -178°; N16-C17-C18-C19 -153°	5.3

**C#C[C@H]1Cc2nnoc2[C@H]([C@@H](Cl)C(=O)O)N[C@@H](C(C)=O)C1**

conformer	shape	ΔE (kJ/mol)
1	C9-C10-C11-Cl12 -177°; C10-C11-C13-O14 -32°; C11-C13-O15-H28 178°; N16-C17-C18-C19 -161°; hydrogen bond N16-H···O20 2.15 Å	0.0
2	C9-C10-C11-Cl12 174°; C10-C11-C13-O14 -12°; C11-C13-O15-H28 179°; N16-C17-C18-C19 -77°; hydrogen bond N16-H···O14 2.23 Å	0.0
3	C9-C10-C11-Cl12 -56°; C10-C11-C13-O14 44°; C11-C13-O15-H28 -179°; N16-C17-C18-C19 -165°; hydrogen bond N16-H···O20 2.15 Å	0.7
4	C9-C10-C11-Cl12 -64°; C10-C11-C13-O14 -131°; C11-C13-O15-H28 180°; N16-C17-C18-C19 179°	5.8
5	C9-C10-C11-Cl12 180°; C10-C11-C13-O14 140°; C11-C13-O15-H28 7°; N16-C17-C18-C19 -179°; hydrogen bond O15-H···N16 1.81 Å	6.6

**C#C[C@H]1Cc2nnoc2[C@@H]([C@H](Cl)C(=O)O)N[C@H](C(C)=O)C1**

conformer	shape	ΔE (kJ/mol)
1	C9-C10-C11-Cl12 -168°; C10-C11-C13-O14 96°; C11-C13-O15-H28 177°; N16-C17-C18-C19 174°	0.0
2	C9-C10-C11-Cl12 61°; C10-C11-C13-O14 -50°; C11-C13-O15-H28 180°; N16-C17-C18-C19 -178°	0.6
3	C9-C10-C11-Cl12 64°; C10-C11-C13-O14 130°; C11-C13-O15-H28 -180°; N16-C17-C18-C19 180°	1.0
4	C9-C10-C11-Cl12 -53°; C10-C11-C13-O14 -94°; C11-C13-O15-H28 -171°; N16-C17-C18-C19 180°; hydrogen bond N16-H···O14 2.20 Å	4.6

**N/C(CC(=O)O)=N/O**

conformer	shape	ΔE (kJ/mol)
1	H9-N1-C2-C3 49°; N1-C2-C3-C4 -44°; C2-C3-C4-O5 1°; C3-C4-O6-H13 180°; C2-N7-O8-H14 -178°; hydrogen bond N1-H···O5 2.11 Å	0.0
2	H9-N1-C2-C3 167°; N1-C2-C3-C4 -101°; C2-C3-C4-O5 115°; C3-C4-O6-H13 3°; C2-N7-O8-H14 178°; hydrogen bond O6-H···O8 1.83 Å	3.7
3	H9-N1-C2-C3 35°; N1-C2-C3-C4 92°; C2-C3-C4-O5 -121°; C3-C4-O6-H13 -1°; C2-N7-O8-H14 -180°; hydrogen bond O6-H···O8 1.82 Å	6.2
4	H9-N1-C2-C3 50°; N1-C2-C3-C4 -11°; C2-C3-C4-O5 128°; C3-C4-O6-H13 -178°; C2-N7-O8-H14 -180°	8.8

14
N/C(CC(=O)O)=N/O conformer 1, 0.0 kJ/mol
N 1.68 0.31 0.81
C 0.36 -0.11 0.88
C -0.33 -0.48 -0.40
C -0.10 0.47 -1.54
O 0.58 1.47 -1.54
O -0.76 0.06 -2.63
N -0.16 -0.26 2.05
O -1.45 -0.85 1.96
H 1.82 1.01 0.10
H 2.03 0.58 1.71
H 0.01 -1.46 -0.72
H -1.40 -0.56 -0.24
H -0.58 0.70 -3.33
H -1.71 -0.88 2.88

14
N/C(CC(=O)O)=N/O conformer 2, 3.7 kJ/mol
N -1.36 0.47 1.50
C -0.62 0.51 0.34
C -0.44 -0.80 -0.38
C 0.92 -1.42 -0.10
O 1.06 -2.46 0.48
O 1.97 -0.72 -0.56
N -0.16 1.64 -0.06
O 0.51 1.48 -1.31
H -1.29 1.31 2.06
H -1.27 -0.37 2.03
H -1.20 -1.50 -0.06
H -0.55 -0.63 -1.45
H 1.66 0.11 -0.96
H 0.77 2.38 -1.51

14
N/C(CC(=O)O)=N/O conformer 3, 6.2 kJ/mol
N -1.29 0.43 1.50
C -0.28 0.54 0.58
C 0.60 -0.66 0.38
C 0.10 -1.57 -0.74
O -0.19 -2.72 -0.56
O 0.04 -1.01 -1.95
N -0.21 1.63 -0.10
O 0.79 1.50 -1.12
H -1.08 -0.12 2.31
H -1.78 1.29 1.70
H 1.61 -0.33 0.14
H 0.62 -1.26 1.29
H 0.32 -0.08 -1.89
H 0.75 2.36 -1.54

14
N/C(CC(=O)O)=N/O conformer 4, 8.8 kJ/mol
N -0.49 -1.53 -0.54
C -0.79 -0.21 -0.24
C 0.33 0.76 -0.02
C 1.71 0.17 0.11
O 2.67 0.50 -0.52
O 1.77 -0.78 1.07
N -2.02 0.15 -0.26
O -2.12 1.55 -0.09
H 0.18 -1.95 0.08
H -1.33 -2.09 -0.63
H 0.35 1.48 -0.84
H 0.12 1.33 0.89
H 2.69 -1.07 1.10
H -3.07 1.68 -0.12

**N/C(CC(=O)O)=N\O**

conformer	shape	ΔE (kJ/mol)
1	H9-N1-C2-C3 35°; N1-C2-C3-C4 -54°; C2-C3-C4-O5 31°; C3-C4-O6-H13 -177°; C2-N7-O8-H14 179°; hydrogen bond N1-H···O5 2.14 Å	0.0
2	H9-N1-C2-C3 30°; N1-C2-C3-C4 -68°; C2-C3-C4-O5 -119°; C3-C4-O6-H13 -180°; C2-N7-O8-H14 179°	7.0
3	H9-N1-C2-C3 -170°; N1-C2-C3-C4 175°; C2-C3-C4-O5 -173°; C3-C4-O6-H13 -3°; C2-N7-O8-H14 -178°; hydrogen bond O6-H···N7 1.74 Å	8.8
4	H9-N1-C2-C3 -14°; N1-C2-C3-C4 -51°; C2-C3-C4-O5 -102°; C3-C4-O6-H13 -178°; C2-N7-O8-H14 -179°	10.1

14
N/C(CC(=O)O)=N\O conformer 1, 0.0 kJ/mol
N 1.37 -0.73 -0.54
C 0.55 -0.30 0.46
C -0.93 -0.28 0.23
C -1.35 0.49 -1.00
O -0.71 0.61 -2.01
O -2.58 1.01 -0.85
N 0.92 -0.00 1.66
O 2.34 -0.12 1.74
H 1.05 -0.48 -1.47
H 2.35 -0.56 -0.37
H -1.42 0.12 1.11
H -1.29 -1.31 0.08
H -2.80 1.44 -1.69
H 2.50 0.13 2.65

14
N/C(CC(=O)O)=N\O conformer 2, 7.0 kJ/mol
N -1.03 -0.34 1.08
C 0.11 0.29 0.66
C 0.15 0.91 -0.70
C 0.11 -0.10 -1.82
O 0.96 -0.27 -2.65
O -1.04 -0.82 -1.81
N 1.15 0.48 1.40
O 0.95 -0.14 2.65
H -1.58 -0.76 0.35
H -0.93 -0.89 1.92
H 1.07 1.48 -0.80
H -0.71 1.57 -0.82
H -0.98 -1.44 -2.55
H 1.77 0.04 3.10

14
N/C(CC(=O)O)=N\O conformer 3, 8.8 kJ/mol
N -1.29 0.49 1.33
C -0.48 0.13 0.29
C 0.99 0.29 0.50
C 1.99 -0.18 -0.56
O 3.16 -0.15 -0.31
O 1.53 -0.60 -1.74
N -0.92 -0.29 -0.84
O -2.33 -0.36 -0.82
H -2.26 0.24 1.26
H -0.89 0.55 2.24
H 1.20 1.36 0.65
H 1.28 -0.20 1.42
H 0.54 -0.57 -1.72
H -2.54 -0.70 -1.70

14
N/C(CC(=O)O)=N\O conformer 4, 10.1 kJ/mol
N -0.71 -1.10 -0.54
C -0.60 -0.11 0.39
C 0.20 1.11 0.05
C 1.58 0.78 -0.47
O 2.60 0.85 0.15
O 1.53 0.38 -1.77
N -1.12 -0.14 1.56
O -1.87 -1.34 1.69
H -0.44 -0.91 -1.49
H -1.40 -1.80 -0.37
H -0.32 1.69 -0.72
H 0.31 1.71 0.95
H 2.44 0.15 -2.02
H -2.21 -1.26 2.58

**CCCCCCCCl**

conformer	shape	ΔE (kJ/mol)
1	C1-C2-C3-C4 -180°; C2-C3-C4-C5 179°; C3-C4-C5-C6 -180°; C4-C5-C6-C7 178°; C5-C6-C7-Cl8 65°	0.0
2	C1-C2-C3-C4 179°; C2-C3-C4-C5 180°; C3-C4-C5-C6 175°; C4-C5-C6-C7 60°; C5-C6-C7-Cl8 61°	0.7
3	C1-C2-C3-C4 -180°; C2-C3-C4-C5 174°; C3-C4-C5-C6 59°; C4-C5-C6-C7 55°; C5-C6-C7-Cl8 60°	2.2
4	C1-C2-C3-C4 -176°; C2-C3-C4-C5 -65°; C3-C4-C5-C6 -176°; C4-C5-C6-C7 179°; C5-C6-C7-Cl8 -180°	2.8
5	C1-C2-C3-C4 180°; C2-C3-C4-C5 -180°; C3-C4-C5-C6 -175°; C4-C5-C6-C7 -65°; C5-C6-C7-Cl8 -176°	2.9